Conformers, calculated (isolated molecules, atoms numbered as in the SMILES, hydrogens last, machine-learned potential, ±0.004 eV)

**C#CC/C=C\C=C\C(F)(F)F**

conformer: shape, relative energy (eV)
- 1: C2-C3-C4-C5 116°; C4-C5-C6-C7 -180°; C6-C7-C8-F9 0°, 0.000
- 2: C2-C3-C4-C5 97°; C4-C5-C6-C7 -40°; C6-C7-C8-F9 -123°, 0.082
- 3: C2-C3-C4-C5 -142°; C4-C5-C6-C7 -40°; C6-C7-C8-F9 -1°, 0.113

**C#CC/C=C/C=C/[C@@H]1CO1**

- 1: C2-C3-C4-C5 -1°; C4-C5-C6-C7 -179°; C6-C7-C8-C9 -151°, 0.000
- 2: C2-C3-C4-C5 1°; C4-C5-C6-C7 -180°; C6-C7-C8-C9 68°, 0.024
- 3: C2-C3-C4-C5 124°; C4-C5-C6-C7 -180°; C6-C7-C8-C9 67°, 0.052
- 4: C2-C3-C4-C5 -123°; C4-C5-C6-C7 -180°; C6-C7-C8-C9 69°, 0.054
- 5: C2-C3-C4-C5 0°; C4-C5-C6-C7 -35°; C6-C7-C8-C9 68°, 0.163